Bonds broken and formed, calculated (isolated molecules, 298.15 K, bond dissociation enthalpies in kcal/mol, ±0.5 kcal/mol)

BrCC=Cc1cccs1 + N -> NC=Cc1cccs1 + CBr
Broken: C-C in BrCC=Cc1cccs1 101.9, N-H in N 107.2
Formed: C-N in NC=Cc1cccs1 103.6, C-H in CBr 100.6
ΔH = 209.1 - 204.2 = 4.9 kcal/mol